Vibrations (computed, isolated molecules, harmonic)

**COCC1=C[C@H]1CF, C6H9FO**

Vibrational wavenumbers, cm⁻¹: 45, 61, 100, 141, 170, 232, 304, 367, 432, 463, 559, 708, 785, 922, 946, 996, 1012, 1028, 1037, 1073, 1122, 1165, 1186, 1202, 1228, 1274, 1318, 1379, 1397, 1427, 1475, 1486, 1500, 1514, 1518, 1830, 2990, 3005, 3050, 3070, 3080, 3091, 3111, 3147, 3291
Zero-point energy: 3.796 eV
Entropy at 298.15 K (vibrations below 60 cm^-1 counted as 60): 395.8 J/(mol K)
Rotational constants (GHz): 4.896, 0.962, 0.853

**C(=N/O/C=N/[C@H]1CN[C@@H]2CCC[C@H]2C1)/[C@@]12CC[C@@H]1CCCCN2, C18H30N4O**

Vibrational wavenumbers, cm⁻¹: 15, 18, 32, 48, 67, 77, 91, 117, 155, 167, 175, 189, 226, 248, 265, 270, 298, 304, 313, 323, 333, 358, 374, 414, 424, 437, 485, 494, 515, 525, 546, 563, 588, 617, 641, 678, 722, 742, 748, 770, 793, 805, 832, 841, 850, 880, 893, 896, 911, 914, 916, 941, 947, 958, 973, 976, 978, 982, 1000, 1009, 1046, 1047, 1057, 1067, 1081, 1086, 1101, 1105, 1129, 1141, 1156, 1158, 1164, 1172, 1184, 1194, 1202, 1211, 1220, 1234, 1238, 1240, 1256, 1265, 1269, 1270, 1281, 1284, 1295, 1298, 1304, 1308, 1322, 1324, 1327, 1332, 1348, 1350, 1364, 1367, 1378, 1383, 1396, 1400, 1404, 1410, 1412, 1430, 1468, 1475, 1478, 1482, 1490, 1491, 1491, 1496, 1496, 1502, 1502, 1508, 1522, 1674, 1741, 2892, 2958, 2962, 2975, 3006, 3012, 3025, 3026, 3027, 3042, 3050, 3066, 3067, 3067, 3071, 3074, 3075, 3078, 3079, 3087, 3090, 3091, 3100, 3101, 3118, 3135, 3149, 3154, 3521, 3525
Zero-point energy: 12.902 eV
Entropy at 298.15 K (vibrations below 60 cm^-1 counted as 60): 629.7 J/(mol K)
Rotational constants (GHz): 0.830, 0.079, 0.078

**NC[C@H]1C[C@@H]1/C=C/[N+](=O)[O-], C6H10N2O2**

Vibrational wavenumbers, cm⁻¹: 26, 65, 113, 116, 139, 191, 243, 287, 333, 402, 452, 525, 555, 713, 763, 800, 832, 842, 861, 904, 940, 974, 984, 1006, 1055, 1073, 1110, 1125, 1134, 1182, 1209, 1233, 1273, 1305, 1314, 1355, 1392, 1416, 1462, 1511, 1519, 1587, 1658, 1706, 2969, 3073, 3145, 3150, 3178, 3183, 3241, 3260, 3504, 3594
Zero-point energy: 4.462 eV
Entropy at 298.15 K (vibrations below 60 cm^-1 counted as 60): 423.1 J/(mol K)
Rotational constants (GHz): 2.804, 0.574, 0.520